Calculated positions (Å), relaxed molecules. Atoms in the order of the SMILES, hydrogens last

| atom | x (Å) | y (Å) | z (Å) |
| --- | --- | --- | --- |
| C1 | 0.670 | -1.842 | -2.986 |
| C2 | -0.006 | -0.668 | -2.292 |
| C3 | 0.143 | -0.727 | -0.779 |
| C4 | -0.545 | 0.444 | -0.081 |
| P5 | -0.458 | 0.328 | 1.721 |
| C6 | -1.363 | 1.768 | 2.316 |
| C7 | 1.262 | 0.671 | 2.141 |
| O8 | -0.955 | -0.955 | 2.258 |
| H9 | 1.735 | -1.869 | -2.754 |
| H10 | 0.236 | -2.787 | -2.659 |
| H11 | 0.564 | -1.781 | -4.069 |
| H12 | -1.068 | -0.649 | -2.547 |
| H13 | 0.416 | 0.271 | -2.660 |
| H14 | -0.277 | -1.660 | -0.398 |
| H15 | 1.206 | -0.739 | -0.525 |
| H16 | -1.608 | 0.456 | -0.338 |
| H17 | -0.122 | 1.399 | -0.404 |
| H18 | -0.975 | 2.694 | 1.892 |
| H19 | -2.413 | 1.659 | 2.049 |
| H20 | -1.285 | 1.806 | 3.402 |
| H21 | 1.604 | 1.611 | 1.710 |
| H22 | 1.352 | 0.715 | 3.225 |
| H23 | 1.887 | -0.144 | 1.779 |

SMILES: CCCCP(C)(C)=O

| atom | x (Å) | y (Å) | z (Å) |
| --- | --- | --- | --- |
| N1 | 4.165 | -4.635 | 0.455 |
| C2 | 3.483 | -3.778 | 0.078 |
| C3 | 2.636 | -2.718 | -0.388 |
| C4 | 1.971 | -2.843 | -1.611 |
| C5 | 1.147 | -1.820 | -2.052 |
| C6 | 0.978 | -0.661 | -1.290 |
| C7 | 0.092 | 0.453 | -1.766 |
| S8 | -1.606 | -0.064 | -2.147 |
| C9 | -2.152 | -0.785 | -0.579 |
| C10 | -2.812 | 0.196 | 0.390 |
| C11 | -1.869 | 1.250 | 0.898 |
| C12 | -0.966 | 0.951 | 1.920 |
| C13 | -0.046 | 1.898 | 2.358 |
| C14 | -0.017 | 3.161 | 1.776 |
| C15 | -0.920 | 3.473 | 0.765 |
| C16 | -1.841 | 2.524 | 0.334 |
| C17 | 1.647 | -0.549 | -0.072 |
| C18 | 2.474 | -1.569 | 0.382 |
| H19 | 2.103 | -3.737 | -2.202 |
| H20 | 0.616 | -1.921 | -2.988 |
| H21 | 0.085 | 1.269 | -1.044 |
| H22 | 0.455 | 0.848 | -2.715 |
| H23 | -1.299 | -1.284 | -0.115 |
| H24 | -2.866 | -1.561 | -0.860 |
| H25 | -3.660 | 0.670 | -0.107 |
| H26 | -3.207 | -0.377 | 1.232 |
| H27 | -0.981 | -0.032 | 2.373 |
| H28 | 0.642 | 1.652 | 3.155 |
| H29 | 0.696 | 3.899 | 2.115 |
| H30 | -0.909 | 4.456 | 0.314 |
| H31 | -2.538 | 2.767 | -0.457 |
| H32 | 1.513 | 0.343 | 0.526 |
| H33 | 2.991 | -1.479 | 1.326 |

SMILES: N#Cc1ccc(CSCCc2ccccc2)cc1

| atom | x (Å) | y (Å) | z (Å) |
| --- | --- | --- | --- |
| C1 | -0.745 | 1.754 | -1.287 |
| C2 | 0.333 | 1.947 | -0.231 |
| C3 | 1.074 | 0.651 | 0.075 |
| C4 | 0.162 | -0.367 | 0.726 |
| O5 | -0.623 | -0.068 | 1.612 |
| N6 | 0.279 | -1.642 | 0.283 |
| C7 | -0.516 | -2.703 | 0.862 |
| H8 | -1.258 | 2.690 | -1.503 |
| H9 | -0.317 | 1.386 | -2.221 |
| H10 | -1.493 | 1.036 | -0.951 |
| H11 | 1.052 | 2.696 | -0.564 |
| H12 | -0.113 | 2.310 | 0.694 |
| H13 | 1.518 | 0.242 | -0.836 |
| H14 | 1.888 | 0.841 | 0.777 |
| H15 | 0.914 | -1.843 | -0.466 |
| H16 | -1.575 | -2.546 | 0.667 |
| H17 | -0.374 | -2.735 | 1.939 |
| H18 | -0.207 | -3.649 | 0.427 |

SMILES: CCCC(=O)NC

| atom | x (Å) | y (Å) | z (Å) |
| --- | --- | --- | --- |
| C1 | -1.446 | 1.384 | -2.371 |
| C2 | -1.906 | 0.396 | -1.608 |
| C3 | -1.256 | -0.115 | -0.360 |
| N4 | -0.098 | 0.680 | 0.027 |
| C5 | 0.675 | 0.117 | 1.098 |
| O6 | 1.391 | -1.020 | 0.680 |
| C7 | 2.390 | -0.733 | -0.289 |
| C8 | -0.169 | -0.314 | 2.313 |
| O9 | -0.942 | 0.442 | 2.831 |
| O10 | 0.020 | -1.565 | 2.740 |
| H11 | -1.983 | 1.694 | -3.255 |
| H12 | -0.524 | 1.897 | -2.136 |
| H13 | -2.830 | -0.100 | -1.879 |
| H14 | -2.009 | -0.160 | 0.438 |
| H15 | -0.916 | -1.139 | -0.527 |
| H16 | -0.381 | 1.618 | 0.276 |
| H17 | 1.363 | 0.893 | 1.452 |
| H18 | 1.940 | -0.335 | -1.197 |
| H19 | 3.105 | -0.010 | 0.107 |
| H20 | 2.896 | -1.669 | -0.499 |
| H21 | 0.681 | -1.961 | 2.154 |

SMILES: C=CCN[C@H](OC)C(=O)O

| atom | x (Å) | y (Å) | z (Å) |
| --- | --- | --- | --- |
| C1 | -3.395 | 0.000 | -3.300 |
| O2 | -2.340 | 0.916 | -3.085 |
| C3 | -1.512 | 0.662 | -2.035 |
| C4 | -1.641 | -0.418 | -1.169 |
| C5 | -0.731 | -0.580 | -0.126 |
| C6 | 0.312 | 0.322 | 0.071 |
| C7 | 1.261 | 0.160 | 1.158 |
| C8 | 2.322 | 0.884 | 1.601 |
| C9 | 2.875 | 0.182 | 2.723 |
| C10 | 2.096 | -0.919 | 2.881 |
| N11 | 2.048 | -1.938 | 3.819 |
| O12 | 1.115 | -0.958 | 1.953 |
| C13 | 0.425 | 1.404 | -0.813 |
| C14 | -0.471 | 1.575 | -1.849 |
| H15 | -4.076 | -0.026 | -2.448 |
| H16 | -3.925 | 0.356 | -4.176 |
| H17 | -3.013 | -1.005 | -3.490 |
| H18 | -2.437 | -1.137 | -1.288 |
| H19 | -0.840 | -1.420 | 0.546 |
| H20 | 2.678 | 1.808 | 1.183 |
| H21 | 3.723 | 0.458 | 3.321 |
| H22 | 1.772 | -2.819 | 3.414 |
| H23 | 2.915 | -2.034 | 4.322 |
| H24 | 1.227 | 2.119 | -0.686 |
| H25 | -0.385 | 2.409 | -2.530 |

SMILES: COc1ccc(-c2ccc(N)o2)cc1

| atom | x (Å) | y (Å) | z (Å) |
| --- | --- | --- | --- |
| C1 | -0.738 | -2.613 | 5.036 |
| S2 | 0.743 | -1.847 | 4.357 |
| O3 | 0.427 | -0.415 | 4.152 |
| C4 | 0.659 | -2.637 | 2.774 |
| C5 | 0.522 | -1.882 | 1.676 |
| C6 | 0.504 | -2.419 | 0.333 |
| C7 | 0.359 | -1.685 | -0.792 |
| C8 | 0.192 | -0.247 | -0.861 |
| C9 | 0.069 | 0.403 | -2.027 |
| C10 | -0.101 | 1.883 | -2.227 |
| C11 | 1.076 | 2.393 | -3.066 |
| C12 | -1.402 | 2.117 | -3.003 |
| C13 | -0.153 | 2.647 | -0.909 |
| H14 | -0.607 | -3.693 | 5.058 |
| H15 | -1.582 | -2.330 | 4.412 |
| H16 | -0.858 | -2.228 | 6.046 |
| H17 | 0.796 | -3.711 | 2.762 |
| H18 | 0.419 | -0.815 | 1.832 |
| H19 | 0.618 | -3.492 | 0.235 |
| H20 | 0.367 | -2.207 | -1.742 |
| H21 | 0.168 | 0.310 | 0.067 |
| H22 | 0.098 | -0.183 | -2.945 |
| H23 | 0.954 | 3.455 | -3.281 |
| H24 | 1.139 | 1.859 | -4.014 |
| H25 | 2.018 | 2.255 | -2.534 |
| H26 | -2.262 | 1.773 | -2.430 |
| H27 | -1.389 | 1.582 | -3.954 |
| H28 | -1.529 | 3.180 | -3.214 |
| H29 | -0.987 | 2.315 | -0.291 |
| H30 | -0.285 | 3.711 | -1.106 |
| H31 | 0.768 | 2.522 | -0.340 |

SMILES: C[S@](=O)/C=C/C=C\C=C\C(C)(C)C

| atom | x (Å) | y (Å) | z (Å) |
| --- | --- | --- | --- |
| C1 | 0.222 | -0.121 | 2.414 |
| C2 | 0.115 | 0.406 | 1.195 |
| C3 | 0.080 | -0.408 | -0.052 |
| C4 | -1.056 | -0.083 | -1.063 |
| C5 | 0.067 | 0.301 | -2.039 |
| O6 | 0.132 | 0.687 | -3.174 |
| N7 | 1.020 | 0.024 | -1.094 |
| H8 | 0.299 | -1.191 | 2.553 |
| H9 | 0.234 | 0.497 | 3.299 |
| H10 | 0.046 | 1.480 | 1.064 |
| H11 | 0.163 | -1.470 | 0.181 |
| H12 | -1.694 | 0.748 | -0.778 |
| H13 | -1.655 | -0.931 | -1.381 |
| H14 | 2.024 | 0.059 | -1.125 |

SMILES: C=C[C@H]1CC(=O)N1

| atom | x (Å) | y (Å) | z (Å) |
| --- | --- | --- | --- |
| N1 | -0.903 | -0.995 | 2.019 |
| C2 | -0.550 | -1.378 | 0.654 |
| C3 | 0.392 | -0.360 | 0.082 |
| C4 | -0.061 | 1.064 | -0.053 |
| C5 | -0.425 | 1.385 | -1.479 |
| F6 | -1.449 | 0.579 | -1.886 |
| F7 | -0.876 | 2.664 | -1.558 |
| N8 | 1.548 | -0.786 | -0.258 |
| O9 | 2.336 | 0.250 | -0.794 |
| H10 | -1.686 | -1.541 | 2.348 |
| H11 | -0.129 | -1.181 | 2.643 |
| H12 | -1.461 | -1.367 | 0.055 |
| H13 | -0.089 | -2.364 | 0.559 |
| H14 | -0.935 | 1.227 | 0.574 |
| H15 | 0.733 | 1.742 | 0.252 |
| H16 | 0.394 | 1.265 | -2.183 |
| H17 | 3.162 | -0.201 | -0.978 |

SMILES: NC/C(CC(F)F)=N/O